**Computed conformers of C=C(CO/C=C\[Si](C)(C)C)[S@](C)=O (gas phase, atoms numbered as in the SMILES, hydrogens last, ±0.4 kJ/mol)**

conformer	shape	ΔE (kJ/mol)
1	C1-C2-C3-O4 -120°; C2-C3-O4-C5 68°; C3-O4-C5-C6 176°; C5-C6-Si7-C8 177°; C1-C2-S11-C12 111°	0.00
2	C1-C2-C3-O4 -109°; C2-C3-O4-C5 -173°; C3-O4-C5-C6 -160°; C5-C6-Si7-C8 -65°; C1-C2-S11-C12 113°	3.45
3	C1-C2-C3-O4 142°; C2-C3-O4-C5 172°; C3-O4-C5-C6 -177°; C5-C6-Si7-C8 61°; C1-C2-S11-C12 123°	4.55
4	C1-C2-C3-O4 -3°; C2-C3-O4-C5 -80°; C3-O4-C5-C6 169°; C5-C6-Si7-C8 -179°; C1-C2-S11-C12 -106°	5.05